**Vibrations of NCNc1cccc(CO)c1, C8H12N2O, computed (isolated molecules, harmonic)**

Harmonic vibrations (cm^-1): 33, 57, 88, 162, 194, 223, 255, 300, 322, 386, 423, 451, 495, 523, 566, 604, 650, 709, 751, 799, 848, 873, 893, 898, 966, 988, 994, 1011, 1077, 1086, 1106, 1116, 1184, 1202, 1214, 1226, 1295, 1323, 1355, 1371, 1400, 1405, 1421, 1472, 1508, 1511, 1515, 1549, 1643, 1657, 1671, 3019, 3078, 3087, 3126, 3168, 3176, 3190, 3207, 3506, 3592, 3595, 3833
Zero-point energy: 5.353 eV
Entropy at 298.15 K (vibrations below 60 cm^-1 counted as 60): 430.7 J/(mol K)
Rotational constants (GHz): 1.843, 0.669, 0.528